## Computed electron affinities of radicals (isolated molecules, 298.15 K, ±0.019 eV)

radical                 anion                    electron affinity (eV)
[CH2]C(=O)CC=[N+]=[N-]  [CH2-]C(=O)CC=[N+]=[N-]  2.181
CC(=O)[CH]C=[N+]=[N-]   CC(=O)[CH-]C=[N+]=[N-]   1.558